## Calculated proton affinities (isolated molecules, 298.15 K, from a machine-learned potential, ±3 kJ/mol)

### CC(C)C1(F)CCCO1

{"ion_formed": "CC(C)C1(F)CCC[OH+]1", "atom": "O", "proton_affinity_kj_per_mol": 812}

### CC(C)C1(NCC2Cc3nn[nH]c3CN2)NCCc2cnccc21

{"ion_formed": "CC(C)C1(NCC2Cc3nn[nH]c3C[NH2+]2)NCCc2cnccc21", "atom": "N", "proton_affinity_kj_per_mol": 993}
{"ion_formed": "CC(C)C1([NH2+]CC2Cc3nn[nH]c3CN2)NCCc2cnccc21", "atom": "N", "proton_affinity_kj_per_mol": 992}
{"ion_formed": "CC(C)C1(NCC2Cc3nn[nH]c3CN2)[NH2+]CCc2cnccc21", "atom": "N", "proton_affinity_kj_per_mol": 974}
{"ion_formed": "CC(C)C1(NCC2Cc3nn[nH]c3CN2)NCCc2c[nH+]ccc21", "atom": "N", "proton_affinity_kj_per_mol": 966}
{"ion_formed": "CC(C)C1(NCC2Cc3[nH+]n[nH]c3CN2)NCCc2cnccc21", "atom": "N", "proton_affinity_kj_per_mol": 955}
{"ion_formed": "CC(C)C1(NCC2Cc3n[nH+][nH]c3CN2)NCCc2cnccc21", "atom": "N", "proton_affinity_kj_per_mol": 921}